Geometry of CC(C)[C@H](C)n1nnnc1C#N, C7H11N5 (computed, gas phase, Å, at the energy minimum)

Rotational constants (GHz): 1.297, 0.761, 0.638

23
C7H11N5
C 1.7661 0.0947 0.7839
C 0.2837 0.1150 1.1387
C -0.0250 1.2944 2.0540
C -0.5829 0.1827 -0.1231
C -2.0799 0.1366 0.1352
N -0.2240 -0.9218 -1.0206
N -0.4250 -2.1985 -0.6859
N 0.0365 -2.9239 -1.6584
N 0.5473 -2.1525 -2.6399
C 0.3768 -0.9125 -2.2213
C 0.7590 0.2772 -2.8993
N 1.0514 1.2751 -3.4066
H 2.3680 0.0697 1.6905
H 2.0355 -0.7757 0.1869
H 2.0410 0.9925 0.2259
H 0.0280 -0.8145 1.6540
H -1.0480 1.2759 2.4231
H 0.6387 1.2771 2.9168
H 0.1347 2.2398 1.5317
H -0.3264 1.0880 -0.6785
H -2.3915 1.0220 0.6820
H -2.6277 0.1065 -0.8047
H -2.3365 -0.7477 0.7154